Geometry (computed, gas phase, Å, at the energy minimum):

C=C/C=C(/OC)C(=O)SC, C7H10O2S

20
C=C/C=C(/OC)C(=O)SC C7H10O2S
C 1.325 -3.108 -1.042
H 1.635 -1.673 0.466
C -0.330 0.125 -0.323
H -2.557 -0.476 -1.688
C -2.056 0.467 -1.912
H 0.766 -3.405 -1.920
C 0.595 2.569 2.807
H 0.253 3.504 3.242
H 2.101 -3.775 -0.697
H -0.519 -1.395 -1.739
O 1.243 0.265 1.473
C 0.300 0.740 0.881
H 1.630 2.660 2.490
O -1.322 0.925 -0.793
S -0.465 2.255 1.390
H -1.406 0.338 -2.778
C 0.025 -1.059 -0.865
C 1.067 -1.956 -0.406
H 0.507 1.764 3.530
H -2.793 1.235 -2.118

Rotational constants (GHz): 1.644, 0.759, 0.523

C=C/C=C(/OC)C(=O)[N+](=O)[O-], C6H7NO4

18
C=C/C=C(/OC)C(=O)[N+](=O)[O-] C6H7NO4
C -0.862 -1.900 0.054
H -0.466 -0.499 -1.529
O 0.209 -0.587 2.479
C 0.433 0.292 1.707
O 0.217 2.437 2.579
H -0.778 -2.095 1.111
H 1.099 0.959 -2.199
H -1.511 -2.631 -1.823
C 0.560 1.726 -1.641
O 0.691 1.516 -0.247
C -1.421 -2.808 -0.759
H -0.490 1.726 -1.934
N 1.021 1.582 2.258
H -1.799 -3.743 -0.374
C 0.224 0.348 0.248
C -0.357 -0.645 -0.462
O 2.232 1.623 2.367
H 0.999 2.698 -1.835

Rotational constants (GHz): 1.691, 0.781, 0.583

C=C/C=C(\OC)C(=O)[N+](=O)[O-], C6H7NO4

18
C=C/C=C(\OC)C(=O)[N+](=O)[O-] C6H7NO4
O -0.846 1.229 -0.658
H -0.853 -0.125 4.019
O 3.208 -0.630 -0.891
H -1.304 0.804 -2.648
H -2.556 1.594 -1.663
C -1.780 0.837 -1.671
C 0.149 0.342 -0.416
C 1.062 0.059 -1.530
N 2.101 -1.014 -1.222
O 1.079 0.548 -2.616
C -0.219 -0.352 3.176
H -2.210 -0.134 -1.427
C -0.471 0.150 1.959
H 0.629 -1.001 3.348
H -1.317 0.803 1.793
H 1.224 -0.790 0.986
O 1.734 -2.168 -1.362
C 0.367 -0.150 0.822

Rotational constants (GHz): 1.316, 0.906, 0.603

C=C/C=C(\OC)C(=O)[Si](C)(C)C, C9H16O2Si

28
C=C/C=C(\OC)C(=O)[Si](C)(C)C C9H16O2Si
H 0.779 1.295 -2.343
C -0.687 -1.202 0.155
H 3.153 -2.254 0.888
C 1.285 1.517 -1.403
H 1.303 -0.658 0.489
C 0.902 1.973 1.624
C -1.147 0.210 0.096
H -2.257 -1.705 -1.782
H -3.466 -1.572 -0.488
C 0.615 -1.485 0.384
H -2.917 -3.178 -1.045
H 1.475 2.903 1.610
C -1.071 3.167 -0.380
H 1.588 1.163 1.869
Si 0.047 1.727 -0.019
C 2.442 -3.063 0.782
O -2.349 0.459 0.136
H -1.590 3.029 -1.328
H 1.846 2.444 -1.540
H -0.496 4.093 -0.436
H -1.827 3.274 0.396
H 0.170 2.046 2.429
O -1.582 -2.219 0.119
C -2.625 -2.149 -0.857
H 2.816 -4.071 0.885
H 0.446 -3.639 0.437
C 1.147 -2.821 0.535
H 2.001 0.718 -1.215

Rotational constants (GHz): 0.966, 0.579, 0.417

C=C/C=C(\OC)C(=O)c1ccc(C)cc1, C13H14O2

29
C=C/C=C(\OC)C(=O)c1ccc(C)cc1 C13H14O2
C 0.947 0.210 0.225
H 3.063 -0.293 2.828
C -0.788 1.361 -1.294
C -3.231 1.144 -1.011
H -3.384 1.583 -1.987
H -4.146 0.349 0.722
C -1.863 0.968 -0.576
H 0.302 0.785 -3.547
C 2.319 -0.515 2.073
H -5.294 0.918 -0.611
H 2.509 -2.465 3.912
C 2.232 -2.879 2.944
C 0.590 1.302 -0.724
H -1.688 0.530 0.396
H -0.342 -1.297 -0.605
H 2.358 1.463 1.228
C 0.816 -2.063 1.028
C -4.282 0.784 -0.260
C 1.923 0.474 1.188
C 1.773 -1.800 2.006
H -0.476 2.125 -4.411
O -0.980 2.016 -2.465
C 0.399 -1.071 0.149
C 0.005 1.833 -3.483
O 1.406 2.158 -1.021
H 0.390 -3.055 0.954
H 3.107 -3.391 2.542
H 0.878 2.450 -3.296
H 1.454 -3.624 3.097

Rotational constants (GHz): 0.949, 0.347, 0.279